# Conformers (computed, gas phase, atoms numbered as in the SMILES, hydrogens last, ±0.4 kJ/mol)

## CSC/C=C/c1cccc(C)c1

| conformer | shape | ΔE (kJ/mol) |
| --- | --- | --- |
| 1 | C1-S2-C3-C4 66°; S2-C3-C4-C5 -111°; C4-C5-C6-C7 174° | 0.0 |
| 2 | C1-S2-C3-C4 -66°; S2-C3-C4-C5 112°; C4-C5-C6-C7 7° | 0.2 |
| 3 | C1-S2-C3-C4 -65°; S2-C3-C4-C5 111°; C4-C5-C6-C7 -168° | 0.2 |
| 4 | C1-S2-C3-C4 66°; S2-C3-C4-C5 -111°; C4-C5-C6-C7 -12° | 0.2 |

## CSC/C=C\c1cccc(C)c1

| conformer | shape | ΔE (kJ/mol) |
| --- | --- | --- |
| 1 | C1-S2-C3-C4 -67°; S2-C3-C4-C5 111°; C4-C5-C6-C7 -131° | 0.0 |
| 2 | C1-S2-C3-C4 67°; S2-C3-C4-C5 -110°; C4-C5-C6-C7 -50° | 0.1 |
| 3 | C1-S2-C3-C4 -174°; S2-C3-C4-C5 -103°; C4-C5-C6-C7 -143° | 1.5 |
| 4 | C1-S2-C3-C4 175°; S2-C3-C4-C5 103°; C4-C5-C6-C7 -38° | 2.0 |
| 5 | C1-S2-C3-C4 66°; S2-C3-C4-C5 -123°; C4-C5-C6-C7 83° | 6.3 |

## OCCBCCCO

| conformer | shape | ΔE (kJ/mol) |
| --- | --- | --- |
| 1 | H9-O1-C2-C3 57°; O1-C2-C3-B4 175°; C2-C3-B4-C5 -5°; C3-B4-C5-C6 -165°; B4-C5-C6-C7 -173° | 0.0 |
| 2 | H9-O1-C2-C3 178°; O1-C2-C3-B4 -63°; C2-C3-B4-C5 -20°; C3-B4-C5-C6 -162°; B4-C5-C6-C7 -174° | 0.3 |
| 3 | H9-O1-C2-C3 -66°; O1-C2-C3-B4 59°; C2-C3-B4-C5 -178°; C3-B4-C5-C6 -176°; B4-C5-C6-C7 -180° | 3.1 |

## CN([C@H]1CCCO1)[C@H]1CCC[C@H](CN)CC[C@@H]1C#N

| conformer | shape | ΔE (kJ/mol) |
| --- | --- | --- |
| 1 | C1-N2-C3-C4 -58°; C1-N2-C8-C9 -48°; C11-C12-C13-N14 60°; C12-C13-N14-H40 -78° | 0.0 |
| 2 | C1-N2-C3-C4 -59°; C1-N2-C8-C9 -51°; C11-C12-C13-N14 68°; C12-C13-N14-H40 58° | 2.6 |
| 3 | C1-N2-C3-C4 -156°; C1-N2-C8-C9 -45°; C11-C12-C13-N14 178°; C12-C13-N14-H40 63° | 9.7 |
| 4 | C1-N2-C3-C4 -159°; C1-N2-C8-C9 -47°; C11-C12-C13-N14 -58°; C12-C13-N14-H40 57° | 11.3 |
| 5 | C1-N2-C3-C4 -63°; C1-N2-C8-C9 49°; C11-C12-C13-N14 176°; C12-C13-N14-H40 63° | 15.2 |

## CN([C@H]1CCCO1)[C@@H]1CCC[C@H](CN)CC[C@H]1C#N

| conformer | shape | ΔE (kJ/mol) |
| --- | --- | --- |
| 1 | C1-N2-C3-C4 -73°; C1-N2-C8-C9 60°; C11-C12-C13-N14 64°; C12-C13-N14-H40 71° | 0.0 |
| 2 | C1-N2-C3-C4 -73°; C1-N2-C8-C9 60°; C11-C12-C13-N14 176°; C12-C13-N14-H40 -51° | 2.0 |
| 3 | C1-N2-C3-C4 166°; C1-N2-C8-C9 41°; C11-C12-C13-N14 58°; C12-C13-N14-H40 -59° | 3.6 |
| 4 | C1-N2-C3-C4 67°; C1-N2-C8-C9 47°; C11-C12-C13-N14 169°; C12-C13-N14-H40 172° | 10.0 |
| 5 | C1-N2-C3-C4 67°; C1-N2-C8-C9 46°; C11-C12-C13-N14 166°; C12-C13-N14-H40 -57° | 13.2 |

## N#C/C=N\Cc1cccs1

| conformer | shape | ΔE (kJ/mol) |
| --- | --- | --- |
| 1 | C3-N4-C5-C6 97°; N4-C5-C6-C7 -106° | 0.0 |
| 2 | C3-N4-C5-C6 -104°; N4-C5-C6-C7 -95° | 1.8 |
| 3 | C3-N4-C5-C6 179°; N4-C5-C6-C7 0° | 6.6 |